# Computed proton affinities (isolated molecules, 298.15 K, ±0.02 eV)

## CSCOCC=O

ion formed	atom	proton affinity (eV)
C[SH+]COCC=O	S	8.665
CSC[OH+]CC=O	O	8.446
CSCOCC=[OH+]	O	8.424

## CC#CNC(=O)O

ion formed	atom	proton affinity (eV)
CC#CNC(O)=[OH+]	O	8.667
CC#CNC(=O)[OH2+]	O	7.377

## CC(C)c1nc(C(C)(C)C)c[nH]1

ion formed	atom	proton affinity (eV)
CC(C)c1[nH]cc(C(C)(C)C)[nH+]1	N	10.307

## C=C(C=O)C1CO1

ion formed	atom	proton affinity (eV)
C=C(C=[OH+])C1CO1	O	8.701

## COc1ccncc1O

ion formed	atom	proton affinity (eV)
COc1cc[nH+]cc1O	N	9.973
C[OH+]c1ccncc1O	O	7.873
COc1ccncc1[OH2+]	O	7.699

## Cc1cccc(C(=O)O)c1Cc1ccccc1

ion formed	atom	proton affinity (eV)
Cc1cccc(C(O)=[OH+])c1Cc1ccccc1	O	9.077

## O[SiH2]Cc1ccccc1

ion formed	atom	proton affinity (eV)
[OH2+][SiH2]Cc1ccccc1	O	8.307

## CC(C)C(O)C(O)CC1CC1

ion formed	atom	proton affinity (eV)
CC(C)C(O)C([OH2+])CC1CC1	O	8.911
CC(C)C([OH2+])C(O)CC1CC1	O	8.756

## CS(=O)C(O)S

ion formed	atom	proton affinity (eV)
CS(=[OH+])C(O)S	O	8.980

## Cc1ccc(CC(C(=O)O)C(C)(C)C)cc1

ion formed	atom	proton affinity (eV)
Cc1ccc(CC(C(O)=[OH+])C(C)(C)C)cc1	O	8.774